**Bond lengths and angles, computed (gas phase, atoms numbered as in the SMILES, hydrogens last)**

CN(c1cncnn1)[C@H]1CC[C@@H](Br)[C@H]1Cc1ccn(CO)c1

| bond | length (Å) |
| --- | --- |
| C1-N2 | 1.450 |
| N2-C3 | 1.359 |
| C3:C4 | 1.423 |
| C4:N5 | 1.311 |
| N5:C6 | 1.343 |
| C6:N7 | 1.320 |
| N7:N8 | 1.332 |
| N2-C9 | 1.456 |
| C9-C10 | 1.540 |
| C10-C11 | 1.527 |
| C11-C12 | 1.521 |
| C12-Br13 | 1.969 |
| C12-C14 | 1.528 |
| C14-C15 | 1.523 |
| C15-C16 | 1.500 |
| C16:C17 | 1.423 |
| C17:C18 | 1.376 |
| C18:N19 | 1.367 |
| N19-C20 | 1.449 |
| C20-O21 | 1.393 |
| N19:C22 | 1.370 |
| N8:C3 | 1.337 |
| C14-C9 | 1.568 |
| C22:C16 | 1.376 |
| C1-H23 | 1.092 |
| C1-H24 | 1.084 |
| C1-H25 | 1.093 |
| C4-H26 | 1.081 |
| C6-H27 | 1.080 |
| C9-H28 | 1.085 |
| C10-H29 | 1.090 |
| C10-H30 | 1.088 |
| C11-H31 | 1.087 |
| C11-H32 | 1.094 |
| C12-H33 | 1.085 |
| C14-H34 | 1.096 |
| C15-H35 | 1.090 |
| C15-H36 | 1.094 |
| C17-H37 | 1.078 |
| C18-H38 | 1.076 |
| C20-H39 | 1.088 |
| C20-H40 | 1.092 |
| O21-H41 | 0.973 |
| C22-H42 | 1.077 |

| angle | value (degrees) |
| --- | --- |
| C1-N2-C3 | 118.6 |
| C1-N2-C9 | 120.8 |
| C3-N2-C9 | 120.6 |
| N2-C3-C4 | 121.4 |
| N2-C3-N8 | 119.1 |
| C4-C3-N8 | 119.5 |
| C3-C4-N5 | 121.3 |
| C4-N5-C6 | 115.3 |
| N5-C6-N7 | 125.6 |
| C6-N7-N8 | 119.7 |
| N7-N8-C3 | 118.5 |
| N2-C9-C10 | 113.4 |
| N2-C9-C14 | 116.3 |
| C10-C9-C14 | 105.5 |

CN(c1cncnn1)C1CN(C#N)C1

| bond | length (Å) |
| --- | --- |
| C1-N2 | 1.456 |
| N2-C3 | 1.377 |
| C3:C4 | 1.415 |
| C4:N5 | 1.312 |
| N5:C6 | 1.346 |
| C6:N7 | 1.319 |
| N7:N8 | 1.335 |
| N2-C9 | 1.449 |
| C9-C10 | 1.537 |
| C10-N11 | 1.491 |
| N11-C12 | 1.339 |
| C12#N13 | 1.162 |
| N11-C14 | 1.481 |
| N8:C3 | 1.331 |
| C14-C9 | 1.541 |
| C1-H15 | 1.094 |
| C1-H16 | 1.087 |
| C1-H17 | 1.086 |
| C4-H18 | 1.081 |
| C6-H19 | 1.079 |
| C9-H20 | 1.093 |
| C10-H21 | 1.083 |
| C10-H22 | 1.090 |
| C14-H23 | 1.092 |
| C14-H24 | 1.087 |

| angle | value (degrees) |
| --- | --- |
| C1-N2-C3 | 117.3 |
| C1-N2-C9 | 115.5 |
| C3-N2-C9 | 116.1 |
| N2-C3-C4 | 122.7 |
| N2-C3-N8 | 117.1 |
| C4-C3-N8 | 120.2 |
| C3-C4-N5 | 120.6 |
| C4-N5-C6 | 115.4 |
| N5-C6-N7 | 126.3 |
| C6-N7-N8 | 118.4 |
| N7-N8-C3 | 119.0 |
| N2-C9-C10 | 117.4 |
| N2-C9-C14 | 115.1 |
| C10-C9-C14 | 87.4 |

CN(c1cncnn1)c1cc[nH]n1

| bond | length (Å) |
| --- | --- |
| C1-N2 | 1.459 |
| N2-C3 | 1.380 |
| C3:C4 | 1.418 |
| C4:N5 | 1.309 |
| N5:C6 | 1.350 |
| C6:N7 | 1.315 |
| N7:N8 | 1.342 |
| N2-C9 | 1.398 |
| C9:C10 | 1.414 |
| C10:C11 | 1.374 |
| C11:N12 | 1.348 |
| N12:N13 | 1.346 |
| N8:C3 | 1.327 |
| N13:C9 | 1.328 |
| C1-H14 | 1.091 |
| C1-H15 | 1.085 |
| C1-H16 | 1.085 |
| C4-H17 | 1.080 |
| C6-H18 | 1.080 |
| C10-H19 | 1.074 |
| C11-H20 | 1.075 |
| N12-H21 | 1.002 |

| angle | value (degrees) |
| --- | --- |
| C1-N2-C3 | 117.3 |
| C1-N2-C9 | 117.3 |
| C3-N2-C9 | 121.0 |
| N2-C3-C4 | 122.6 |
| N2-C3-N8 | 116.6 |
| C4-C3-N8 | 120.7 |
| C3-C4-N5 | 120.4 |
| C4-N5-C6 | 115.3 |
| N5-C6-N7 | 126.5 |
| C6-N7-N8 | 118.4 |
| N7-N8-C3 | 118.7 |
| N2-C9-C10 | 126.4 |
| N2-C9-N13 | 121.7 |
| C10-C9-N13 | 111.8 |

CN(c1cnco1)[C@H](OCc1nc[nH]n1)[Si](C)(C)C

| bond | length (Å) |
| --- | --- |
| C1-N2 | 1.454 |
| N2-C3 | 1.371 |
| C3:C4 | 1.359 |
| C4:N5 | 1.397 |
| N5:C6 | 1.285 |
| C6:O7 | 1.360 |
| N2-C8 | 1.456 |
| C8-O9 | 1.428 |
| O9-C10 | 1.420 |
| C10-C11 | 1.492 |
| C11:N12 | 1.364 |
| N12:C13 | 1.317 |
| C13:N14 | 1.341 |
| N14:N15 | 1.348 |
| C8-Si16 | 1.907 |
| Si16-C17 | 1.864 |
| Si16-C18 | 1.867 |
| Si16-C19 | 1.866 |
| O7:C3 | 1.362 |
| N15:C11 | 1.324 |
| C1-H20 | 1.093 |
| C1-H21 | 1.085 |
| C1-H22 | 1.089 |
| C4-H23 | 1.073 |
| C6-H24 | 1.074 |
| C8-H25 | 1.096 |
| C10-H26 | 1.093 |
| C10-H27 | 1.088 |
| C13-H28 | 1.076 |
| N14-H29 | 1.004 |
| C17-H30 | 1.091 |
| C17-H31 | 1.091 |
| C17-H32 | 1.090 |
| C18-H33 | 1.090 |
| C18-H34 | 1.092 |
| C18-H35 | 1.090 |
| C19-H36 | 1.091 |
| C19-H37 | 1.091 |
| C19-H38 | 1.091 |

| angle | value (degrees) |
| --- | --- |
| C1-N2-C3 | 113.6 |
| C1-N2-C8 | 116.4 |
| C3-N2-C8 | 119.4 |
| N2-C3-C4 | 134.3 |
| N2-C3-O7 | 117.4 |
| C4-C3-O7 | 108.1 |
| C3-C4-N5 | 108.5 |
| C4-N5-C6 | 104.4 |
| N5-C6-O7 | 114.7 |
| C6-O7-C3 | 104.2 |
| N2-C8-O9 | 113.7 |
| N2-C8-Si16 | 114.4 |
| O9-C8-Si16 | 106.5 |
| C8-O9-C10 | 116.1 |